Computed interaction energies of C/C(CO)=N/O and ClC(Cl)Cl, H···Cl (gas phase, molecules kept rigid in the shapes that they have in contact, zero with the same shapes far apart, ±0.004 eV):

{"distance_angstrom": 2.10, "energy_ev": -0.081}
{"distance_angstrom": 2.30, "energy_ev": -0.226}
{"distance_angstrom": 2.50, "energy_ev": -0.258}
{"distance_angstrom": 2.70, "energy_ev": -0.241}
{"distance_angstrom": 2.90, "energy_ev": -0.206}
{"distance_angstrom": 3.20, "energy_ev": -0.153}
{"distance_angstrom": 3.50, "energy_ev": -0.109}
{"distance_angstrom": 4.00, "energy_ev": -0.062}
{"distance_angstrom": 4.50, "energy_ev": -0.036}
{"distance_angstrom": 5.50, "energy_ev": -0.013}
{"distance_angstrom": 6.50, "energy_ev": -0.006}
{"distance_angstrom": 8.50, "energy_ev": -0.001}